# Bond lengths and angles, computed (isolated molecules, atoms numbered as in the SMILES, hydrogens last)

## C=CC/C=N\CSC

bond: length (Å)
C1=C2: 1.332
C2-C3: 1.506
C3-C4: 1.504
C4=N5: 1.273
N5-C6: 1.455
C6-S7: 1.806
S7-C8: 1.802

angle: value (degrees)
C1-C2-C3: 125.5
C2-C3-C4: 113.5
C3-C4-N5: 127.9
C4-N5-C6: 118.0
N5-C6-S7: 112.5
C6-S7-C8: 98.9

## CSCNS(=O)(=O)CBr

bond: length (Å)
C1-S2: 1.801
S2-C3: 1.800
C3-N4: 1.456
N4-S5: 1.619
S5=O6: 1.428
S5=O7: 1.425
S5-C8: 1.779
C8-Br9: 1.920

angle: value (degrees)
C1-S2-C3: 99.7
S2-C3-N4: 113.5
C3-N4-S5: 122.8
N4-S5-O6: 107.5
N4-S5-O7: 109.3
N4-S5-C8: 104.5
O6-S5-O7: 122.0
O6-S5-C8: 104.5
O7-S5-C8: 107.6
S5-C8-Br9: 112.5

## COC(=O)[C@@H]1C[C@H]1CO

bond: length (Å)
C1-O2: 1.432
O2-C3: 1.343
C3=O4: 1.206
C3-C5: 1.477
C5-C6: 1.511
C6-C7: 1.487
C7-C8: 1.499
C8-O9: 1.417
C7-C5: 1.517

angle: value (degrees)
C1-O2-C3: 114.3
O2-C3-O4: 123.6
O2-C3-C5: 111.4
O4-C3-C5: 125.0
C3-C5-C6: 117.0
C3-C5-C7: 116.8
C6-C5-C7: 58.8
C5-C6-C7: 60.8
C6-C7-C8: 119.8
C6-C7-C5: 60.4
C8-C7-C5: 117.4
C7-C8-O9: 112.7

## CC(=O)COC(=O)[C@@H](O)Br

bond: length (Å)
C1-C2: 1.502
C2=O3: 1.205
C2-C4: 1.522
C4-O5: 1.419
O5-C6: 1.330
C6=O7: 1.204
C6-C8: 1.512
C8-O9: 1.359
C8-Br10: 1.990

angle: value (degrees)
C1-C2-O3: 123.7
C1-C2-C4: 115.1
O3-C2-C4: 121.1
C2-C4-O5: 111.3
C4-O5-C6: 114.4
O5-C6-O7: 125.7
O5-C6-C8: 112.5
O7-C6-C8: 121.8
C6-C8-O9: 111.2
C6-C8-Br10: 104.7
O9-C8-Br10: 112.4

## C=C[C@@H]([SiH3])S/C=C\CCO

bond: length (Å)
C1=C2: 1.334
C2-C3: 1.493
C3-Si4: 1.890
C3-S5: 1.818
S5-C6: 1.755
C6=C7: 1.339
C7-C8: 1.495
C8-C9: 1.526
C9-O10: 1.415

angle: value (degrees)
C1-C2-C3: 124.1
C2-C3-Si4: 110.7
C2-C3-S5: 111.8
Si4-C3-S5: 107.6
C3-S5-C6: 99.9
S5-C6-C7: 124.4
C6-C7-C8: 125.5
C7-C8-C9: 111.4
C8-C9-O10: 112.2

## NCC[C@@H](O)Cc1ccccc1

bond: length (Å)
N1-C2: 1.471
C2-C3: 1.522
C3-C4: 1.523
C4-O5: 1.416
C4-C6: 1.525
C6-C7: 1.503
C7:C8: 1.394
C8:C9: 1.392
C9:C10: 1.390
C10:C11: 1.392
C11:C12: 1.390
C12:C7: 1.397

angle: value (degrees)
N1-C2-C3: 110.9
C2-C3-C4: 113.3
C3-C4-O5: 111.9
C3-C4-C6: 112.4
O5-C4-C6: 106.5
C4-C6-C7: 113.0
C6-C7-C8: 121.4
C6-C7-C12: 120.2
C8-C7-C12: 118.3
C7-C8-C9: 121.0
C8-C9-C10: 120.1
C9-C10-C11: 119.5
C10-C11-C12: 120.1
C11-C12-C7: 121.0